Computed conformers (gas phase, atoms numbered as in the SMILES, hydrogens last, machine-learned potential, ±0.1 kcal/mol)

**C=C/C=C(/N)C(=O)c1ccncc1**

conformer: shape, ΔE (kcal/mol)
1: C1-C2-C3-C4 -179°; C3-C4-N5-H18 24°; C3-C4-C6-O7 -147°; C4-C6-C8-C9 32°, 0.00
2: C1-C2-C3-C4 179°; C3-C4-N5-H18 -19°; C3-C4-C6-O7 43°; C4-C6-C8-C9 -160°, 2.09
3: C1-C2-C3-C4 -179°; C3-C4-N5-H18 -151°; C3-C4-C6-O7 -46°; C4-C6-C8-C9 153°, 2.94

**C=CN[C@H](C(=O)O)C(F)(F)F**

1: C1-C2-N3-C4 -20°; C2-N3-C4-C5 -137°; N3-C4-C5-O6 -3°; C4-C5-O7-H17 179°; N3-C4-C8-F9 72°; hydrogen bond N3-H···O6 2.15 Å, 0.00
2: C1-C2-N3-C4 -12°; C2-N3-C4-C5 -70°; N3-C4-C5-O6 -36°; C4-C5-O7-H17 178°; N3-C4-C8-F9 52°, 0.27
3: C1-C2-N3-C4 -11°; C2-N3-C4-C5 -64°; N3-C4-C5-O6 138°; C4-C5-O7-H17 179°; N3-C4-C8-F9 173°, 0.77
4: C1-C2-N3-C4 140°; C2-N3-C4-C5 -82°; N3-C4-C5-O6 -31°; C4-C5-O7-H17 179°; N3-C4-C8-F9 54°, 1.37
5: C1-C2-N3-C4 -153°; C2-N3-C4-C5 -169°; N3-C4-C5-O6 -33°; C4-C5-O7-H17 178°; N3-C4-C8-F9 176°, 1.52

**O=C(O)CC(=O)C(=O)CCF**

1: O1-C2-O3-H12 0°; O1-C2-C4-C5 -7°; C2-C4-C5-O6 117°; C4-C5-C7-O8 -22°; C5-C7-C9-C10 165°, 0.00
2: O1-C2-O3-H12 0°; O1-C2-C4-C5 -5°; C2-C4-C5-O6 118°; C4-C5-C7-O8 -24°; C5-C7-C9-C10 179°, 0.06
3: O1-C2-O3-H12 0°; O1-C2-C4-C5 5°; C2-C4-C5-O6 -117°; C4-C5-C7-O8 25°; C5-C7-C9-C10 73°, 0.60
4: O1-C2-O3-H12 0°; O1-C2-C4-C5 11°; C2-C4-C5-O6 -113°; C4-C5-C7-O8 9°; C5-C7-C9-C10 -70°, 0.96

**CO[C@](O)(COC(F)(F)F)OC(C)=O**

1: C1-O2-C3-O4 -57°; O2-C3-O4-H18 172°; O2-C3-C5-O6 -67°; C3-C5-O6-C7 172°; C5-O6-C7-F8 178°; hydrogen bond O4-H···O14 1.92 Å, 0.00
2: C1-O2-C3-O4 -51°; O2-C3-O4-H18 160°; O2-C3-C5-O6 -175°; C3-C5-O6-C7 174°; C5-O6-C7-F8 178°; hydrogen bond O4-H···O14 1.78 Å, 0.54
3: C1-O2-C3-O4 62°; O2-C3-O4-H18 62°; O2-C3-C5-O6 -47°; C3-C5-O6-C7 176°; C5-O6-C7-F8 179°; hydrogen bond O4-H···O14 1.91 Å, 1.10
4: C1-O2-C3-O4 -177°; O2-C3-O4-H18 55°; O2-C3-C5-O6 -68°; C3-C5-O6-C7 179°; C5-O6-C7-F8 59°; hydrogen bond O4-H···O14 2.02 Å, 2.58
5: C1-O2-C3-O4 -59°; O2-C3-O4-H18 86°; O2-C3-C5-O6 -57°; C3-C5-O6-C7 174°; C5-O6-C7-F8 59°; hydrogen bond O4-H···O14 1.79 Å, 2.68